Computed enthalpies of isomers of C2H3BrClN (gas phase, 298.15 K, ±0.15 kcal/mol)

{"isomer": "Cl[C@@H]1C[N@]1Br", "enthalpy_above_the_lowest_of_these_kcal_per_mol": 2.4}
{"isomer": "Cl[C@@H]1C[N@@]1Br", "enthalpy_above_the_lowest_of_these_kcal_per_mol": 0.0}